Electron affinities of radicals (calculated, gas phase, 298.15 K, ±0.5 kcal/mol)

radical: anion | electron affinity (kcal/mol)
COC1CCC[N]C1: COC1CCC[N-]C1 | 21.4
[CH2]C(=O)N1CCCNC1: [CH2-]C(=O)N1CCCNC1 | 38.9
CC(=O)N1CCC[N]C1: CC(=O)N1CCC[N-]C1 | 34.5
[C]#CCC(=C)C=C: [C-]#CCC(=C)C=C | 69.8
N#C[CH]OCS: N#C[CH-]OCS | 34.7
N#CCOC[S]: N#CCOC[S-] | 62.4
[CH2]S(=O)(=O)CNCCN: [CH2-]S(=O)(=O)CNCCN | 56.6
CS(=O)(=O)[CH]NCCN: CS(=O)(=O)[CH-]NCCN | 36.8
CS(=O)(=O)CNCC[NH]: CS(=O)(=O)CNCC[NH-] | 33.5
[O]C(=O)c1nccnn1: O=C([O-])c1nccnn1 | 90.5
CC(C)([CH]C#N)C(N)=O: CC(C)([CH-]C#N)C(N)=O | 46.2
CC(C)(CC#N)C([NH])=O: CC(C)(CC#N)C([NH-])=O | 78.3
CP(C)[C](C=O)CCF: CP(C)[C-](C=O)CCF | 52.6